Computed conformers (gas phase, atoms numbered as in the SMILES, hydrogens last, from a machine-learned potential, ±0.004 eV):

CC[C@@H]1C[C@@H](Cl)CCC1=O

{"conformer": "1", "shape": "C1-C2-C3-C4 -165°", "energy_above_the_lowest_ev": 0.000}
{"conformer": "2", "shape": "C1-C2-C3-C4 54°", "energy_above_the_lowest_ev": 0.032}
{"conformer": "3", "shape": "C1-C2-C3-C4 -175°", "energy_above_the_lowest_ev": 0.078}
{"conformer": "4", "shape": "C1-C2-C3-C4 -63°", "energy_above_the_lowest_ev": 0.100}
{"conformer": "5", "shape": "C1-C2-C3-C4 56°", "energy_above_the_lowest_ev": 0.183}

CC[C@@H]1C[C@H](Cl)CCC1=O

{"conformer": "1", "shape": "C1-C2-C3-C4 -165°", "energy_above_the_lowest_ev": 0.000}
{"conformer": "2", "shape": "C1-C2-C3-C4 -64°", "energy_above_the_lowest_ev": 0.013}
{"conformer": "3", "shape": "C1-C2-C3-C4 54°", "energy_above_the_lowest_ev": 0.028}
{"conformer": "4", "shape": "C1-C2-C3-C4 -166°", "energy_above_the_lowest_ev": 0.095}
{"conformer": "5", "shape": "C1-C2-C3-C4 56°", "energy_above_the_lowest_ev": 0.155}

CC[C@@H]1C[C@H](N(C)C)CCC1=O

{"conformer": "1", "shape": "C1-C2-C3-C4 -166°; C4-C5-N6-C7 -54°", "energy_above_the_lowest_ev": 0.000}
{"conformer": "2", "shape": "C1-C2-C3-C4 -165°; C4-C5-N6-C7 -71°", "energy_above_the_lowest_ev": 0.003}
{"conformer": "3", "shape": "C1-C2-C3-C4 -63°; C4-C5-N6-C7 73°", "energy_above_the_lowest_ev": 0.015}
{"conformer": "4", "shape": "C1-C2-C3-C4 -63°; C4-C5-N6-C7 -72°", "energy_above_the_lowest_ev": 0.016}
{"conformer": "5", "shape": "C1-C2-C3-C4 56°; C4-C5-N6-C7 167°", "energy_above_the_lowest_ev": 0.127}

CC[C@@H]1C[C@@H](N)CCC1=O

{"conformer": "1", "shape": "C1-C2-C3-C4 -166°; C4-C5-N6-H20 -177°", "energy_above_the_lowest_ev": 0.000}
{"conformer": "2", "shape": "C1-C2-C3-C4 -64°; C4-C5-N6-H20 -60°", "energy_above_the_lowest_ev": 0.017}
{"conformer": "3", "shape": "C1-C2-C3-C4 55°; C4-C5-N6-H20 -60°", "energy_above_the_lowest_ev": 0.034}
{"conformer": "4", "shape": "C1-C2-C3-C4 -166°; C4-C5-N6-H20 58°", "energy_above_the_lowest_ev": 0.068}
{"conformer": "5", "shape": "C1-C2-C3-C4 -174°; C4-C5-N6-H20 -60°", "energy_above_the_lowest_ev": 0.068}